Reaction thermochemistry, computed (gas phase, 298.15 K, machine-learned potential, ±0.03 eV)

reaction: type; heat of reaction (eV)
CC(C)C(C)(C)CS + methane, C ⇌ CC(C)C(C)(C)C + methanethiol, CS: exchange of groups with methane; 0.163
CC(C)C(C)(C)CS + chlorine, ClCl ⇌ CC(C)C(C)(CS)CCl + hydrogen chloride, Cl: chlorination of a saturated carbon; -1.275
CC(C)C(C)(C)CS + methane, C ⇌ ethane, CC + CC(C)C(C)CS: exchange of groups with methane; 0.167
CC(C)C(C)(C)CS + chlorine, ClCl ⇌ CC(CCl)C(C)(C)CS + hydrogen chloride, Cl: chlorination of a saturated carbon; -1.228
CC(=O)OCCC#N + methane, C ⇌ acetonitrile, CC#N + ethyl acetate, CCOC(C)=O: exchange of groups with methane; 0.016
CC(=O)OCCC#N + water, O ⇌ acetic acid, CC(=O)O + N#CCCO: hydrolysis of the C(=O)-O bond; 0.129
CC(=O)OCCC#N + water, O ⇌ CC(=O)OCCC(N)=O: addition of water to the C≡N bond; -0.787
CC(=O)OCCC#N + chlorine, ClCl ⇌ CC(=O)OC(Cl)CC#N + hydrogen chloride, Cl: chlorination of a saturated carbon; -1.254
CC(=O)OCCC#N + chlorine, ClCl ⇌ CC(=O)OCC(Cl)C#N + hydrogen chloride, Cl: chlorination of a saturated carbon; -1.004
ON=Cn1cnnn1 + hydrogen, [H][H] ⇌ ONCn1cnnn1: hydrogenation of the C=N bond; -0.778
ON=Cn1cnnn1 + chlorine, ClCl ⇌ ON=Cn1nnnc1Cl + hydrogen chloride, Cl: chlorination of the aromatic ring; -0.853
ON=Cn1cnnn1 + nitric acid, O[N+](=O)[O-] ⇌ O=[N+]([O-])c1nnnn1C=NO + water, O: nitration of the aromatic ring with nitric acid; -0.538
2-methylperoxypyridine, COOc1ccccn1 + chlorine, ClCl ⇌ ClCOOc1ccccn1 + hydrogen chloride, Cl: chlorination of a saturated carbon; -1.321
2-methylperoxypyridine, COOc1ccccn1 + nitric acid, O[N+](=O)[O-] ⇌ COOc1cccc([N+](=O)[O-])n1 + water, O: nitration of the aromatic ring with nitric acid; -1.239
2-methylperoxypyridine, COOc1ccccn1 + hydrogen, [H][H] ⇌ methanol, CO + 2-hydroxypyridine, Oc1ccccn1: reduction of the peroxide with hydrogen; -3.269
2-methylperoxypyridine, COOc1ccccn1 + chlorine, ClCl ⇌ COOc1cc(Cl)ccn1 + hydrogen chloride, Cl: chlorination of the aromatic ring; -1.265
2-methylperoxypyridine, COOc1ccccn1 + chlorine, ClCl ⇌ COOc1cccc(Cl)n1 + hydrogen chloride, Cl: chlorination of the aromatic ring; -1.319
2-methylperoxypyridine, COOc1ccccn1 + nitric acid, O[N+](=O)[O-] ⇌ COOc1ccc([N+](=O)[O-])cn1 + water, O: nitration of the aromatic ring with nitric acid; -1.256
N#COCc1ncno1 + nitric acid, O[N+](=O)[O-] ⇌ N#COCc1nc([N+](=O)[O-])no1 + water, O: nitration of the aromatic ring with nitric acid; -0.676
N#COCc1ncno1 + methane, C ⇌ COC#N + Cc1ncno1: exchange of groups with methane; -0.158
N#COCc1ncno1 + chlorine, ClCl ⇌ N#COC(Cl)c1ncno1 + hydrogen chloride, Cl: chlorination of a saturated carbon; -1.070
N#COCc1ncno1 + water, O ⇌ NC(=O)OCc1ncno1: addition of water to the C≡N bond; -1.931
N#COCc1ncno1 + chlorine, ClCl ⇌ N#COCc1nc(Cl)no1 + hydrogen chloride, Cl: chlorination of the aromatic ring; -1.068
C=Cc1cc(S)no1 + hydrogen chloride, Cl ⇌ CC(Cl)c1cc(S)no1: addition of hydrogen chloride to the C=C bond; -0.513
C=Cc1cc(S)no1 + hydrogen bromide, Br ⇌ CC(Br)c1cc(S)no1: addition of hydrogen bromide to the C=C bond; -0.617
C=Cc1cc(S)no1 + hydrogen, [H][H] ⇌ CCc1cc(S)no1: hydrogenation of the C=C bond; -1.252
C=Cc1cc(S)no1 + bromine, BrBr ⇌ Sc1cc(C(Br)CBr)on1: addition of bromine to the C=C bond; -1.028
C=Cc1cc(S)no1 + water, O ⇌ CC(O)c1cc(S)no1: addition of water to the C=C bond; -0.362
C=Cc1cc(S)no1 + 1,3-butadiene, C=CC=C ⇌ Sc1cc(C2CC=CCC2)on1: Diels-Alder reaction with 1,3-butadiene; -1.658
C=Cc1cc(S)no1 + nitric acid, O[N+](=O)[O-] ⇌ C=Cc1onc(S)c1[N+](=O)[O-] + water, O: nitration of the aromatic ring with nitric acid; -1.085
C=Cc1cc(S)no1 + hydrogen chloride, Cl ⇌ Sc1cc(CCCl)on1: addition of hydrogen chloride to the C=C bond; -0.532